Conformers (calculated, gas phase, atoms numbered as in the SMILES, hydrogens last, from a machine-learned potential, ±0.4 kJ/mol):

**CC[C@H](O)[C@@H](O)C1CC1**

| conformer | shape | energy above the lowest (kJ/mol) |
| --- | --- | --- |
| 1 | C1-C2-C3-O4 58°; C2-C3-O4-H16 -170°; C2-C3-C5-O6 175°; C3-C5-O6-H18 175°; C3-C5-C7-C8 95°; hydrogen bond O4-H···O6 2.14 Å | 0.00 |
| 2 | C1-C2-C3-O4 -59°; C2-C3-O4-H16 -165°; C2-C3-C5-O6 171°; C3-C5-O6-H18 88°; C3-C5-C7-C8 168°; hydrogen bond O4-H···O6 2.15 Å | 1.22 |
| 3 | C1-C2-C3-O4 -59°; C2-C3-O4-H16 -170°; C2-C3-C5-O6 175°; C3-C5-O6-H18 -158°; C3-C5-C7-C8 -76°; hydrogen bond O4-H···O6 2.17 Å | 2.46 |
| 4 | C1-C2-C3-O4 -151°; C2-C3-O4-H16 -170°; C2-C3-C5-O6 175°; C3-C5-O6-H18 172°; C3-C5-C7-C8 97°; hydrogen bond O4-H···O6 2.14 Å | 4.20 |
| 5 | C1-C2-C3-O4 63°; C2-C3-O4-H16 70°; C2-C3-C5-O6 180°; C3-C5-O6-H18 -44°; C3-C5-C7-C8 -149°; hydrogen bond O6-H···O4 2.15 Å | 4.41 |

**CC[C@H](O)[C@H](O)CBr**

| conformer | shape | energy above the lowest (kJ/mol) |
| --- | --- | --- |
| 1 | C1-C2-C3-O4 -67°; C2-C3-O4-H15 -177°; C2-C3-C5-O6 180°; C3-C5-O6-H17 -172°; C3-C5-C7-Br8 176° | 0.00 |
| 2 | C1-C2-C3-O4 -63°; C2-C3-O4-H15 54°; C2-C3-C5-O6 -60°; C3-C5-O6-H17 -174°; C3-C5-C7-Br8 179° | 5.94 |
| 3 | C1-C2-C3-O4 -65°; C2-C3-O4-H15 58°; C2-C3-C5-O6 -59°; C3-C5-O6-H17 -78°; C3-C5-C7-Br8 67° | 6.28 |
| 4 | C1-C2-C3-O4 62°; C2-C3-O4-H15 53°; C2-C3-C5-O6 -55°; C3-C5-O6-H17 -173°; C3-C5-C7-Br8 179° | 7.43 |
| 5 | C1-C2-C3-O4 -173°; C2-C3-O4-H15 -58°; C2-C3-C5-O6 172°; C3-C5-O6-H17 -34°; C3-C5-C7-Br8 59°; hydrogen bond O6-H···O4 2.11 Å | 8.49 |

**CC[C@H](O)[C@@H](O)CBr**

| conformer | shape | energy above the lowest (kJ/mol) |
| --- | --- | --- |
| 1 | C1-C2-C3-O4 -61°; C2-C3-O4-H15 -73°; C2-C3-C5-O6 66°; C3-C5-O6-H17 170°; C3-C5-C7-Br8 -177° | 0.00 |
| 2 | C1-C2-C3-O4 -57°; C2-C3-O4-H15 -169°; C2-C3-C5-O6 174°; C3-C5-O6-H17 -179°; C3-C5-C7-Br8 -178°; hydrogen bond O4-H···O6 2.14 Å | 1.22 |
| 3 | C1-C2-C3-O4 -176°; C2-C3-O4-H15 -68°; C2-C3-C5-O6 62°; C3-C5-O6-H17 171°; C3-C5-C7-Br8 -178° | 1.27 |
| 4 | C1-C2-C3-O4 -57°; C2-C3-O4-H15 -168°; C2-C3-C5-O6 175°; C3-C5-O6-H17 76°; C3-C5-C7-Br8 -62°; hydrogen bond O4-H···O6 2.23 Å | 2.32 |
| 5 | C1-C2-C3-O4 66°; C2-C3-O4-H15 -172°; C2-C3-C5-O6 179°; C3-C5-O6-H17 -177°; C3-C5-C7-Br8 -178°; hydrogen bond O4-H···O6 2.19 Å | 2.65 |